Bond dissociation enthalpies (computed, isolated molecules, 298.15 K, ±2 kJ/mol)

Sc1ccccc1Cl:

bond: radicals formed | bond dissociation enthalpy (kJ/mol)
- C-H: Sc1ccc[c]c1Cl + hydrogen atom ([H]) | 477
- C-H: Sc1cc[c]cc1Cl + hydrogen atom ([H]) | 475
- C-H: Sc1c[c]ccc1Cl + hydrogen atom ([H]) | 474
- C-H: Sc1[c]cccc1Cl + hydrogen atom ([H]) | 474
- C-Cl: Sc1[c]cccc1 + chlorine atom ([Cl]) | 406
- C-S: sulfanyl radical ([SH]) + Clc1[c]cccc1 | 374
- S-H: [S]c1ccccc1Cl + hydrogen atom ([H]) | 345

Cc1cc(O)ccc1S:

- C-H: Cc1cc(O)[c]cc1S + hydrogen atom ([H]) | 475
- C-H: Cc1[c]c(O)ccc1S + hydrogen atom ([H]) | 474
- C-H: Cc1cc(O)c[c]c1S + hydrogen atom ([H]) | 471
- C-O: Cc1c[c]ccc1S + hydroxyl radical ([OH]) | 465
- C-C: methyl radical ([CH3]) + Oc1c[c]c(S)cc1 | 437
- C-H: [CH2]c1cc(O)ccc1S + hydrogen atom ([H]) | 376
- C-S: Cc1[c]ccc(O)c1 + sulfanyl radical ([SH]) | 371
- O-H: Cc1cc([O])ccc1S + hydrogen atom ([H]) | 350
- S-H: Cc1cc(O)ccc1[S] + hydrogen atom ([H]) | 325

Nc1ccc(S)cc1N:

- C-H: Nc1c[c]c(S)cc1N + hydrogen atom ([H]) | 476
- C-H: Nc1[c]c(S)ccc1N + hydrogen atom ([H]) | 475
- C-H: Nc1[c]cc(S)cc1N + hydrogen atom ([H]) | 473
- C-N: amino radical ([NH2]) + Nc1[c]ccc(S)c1 | 440
- C-N: Nc1[c]cc(S)cc1 + amino radical ([NH2]) | 439
- C-S: Nc1c[c]ccc1N + sulfanyl radical ([SH]) | 368
- N-H: [NH]c1cc(S)ccc1N + hydrogen atom ([H]) | 355
- N-H: [NH]c1ccc(S)cc1N + hydrogen atom ([H]) | 348
- S-H: Nc1ccc([S])cc1N + hydrogen atom ([H]) | 319

C#Cc1ccoc1:

- C-C: [C]#C + [c]1ccoc1 | 613
- C-H: [C]#Cc1ccoc1 + hydrogen atom ([H]) | 542
- C-H: C#Cc1[c]coc1 + hydrogen atom ([H]) | 506
- C-H: C#Cc1[c]occ1 + hydrogen atom ([H]) | 505
- C-H: C#Cc1c[c]oc1 + hydrogen atom ([H]) | 503

C#Cc1cocc1Br:

- C-C: [C]#C + Brc1[c]coc1 | 617
- C-H: [C]#Cc1cocc1Br + hydrogen atom ([H]) | 546
- C-H: C#Cc1co[c]c1Br + hydrogen atom ([H]) | 509
- C-H: C#Cc1[c]occ1Br + hydrogen atom ([H]) | 505
- C-Br: C#Cc1[c]coc1 + bromine atom ([Br]) | 364

C#Cc1cocc1C#N:

- C-C: [C]#C + N#Cc1[c]coc1 | 616
- C-C: C#Cc1[c]coc1 + [C]#N | 586
- C-H: [C]#Cc1cocc1C#N + hydrogen atom ([H]) | 552
- C-H: C#Cc1[c]occ1C#N + hydrogen atom ([H]) | 509
- C-H: C#Cc1co[c]c1C#N + hydrogen atom ([H]) | 508